# Proton affinities, calculated (gas phase, 298.15 K, ±0.02 eV)

## N#CC(N)C(=O)OC[N+](=O)[O-]

{"ion_formed": "N#CC([NH3+])C(=O)OC[N+](=O)[O-]", "atom": "N", "proton_affinity_ev": 8.526}
{"ion_formed": "[NH+]#CC(N)C(=O)OC[N+](=O)[O-]", "atom": "N", "proton_affinity_ev": 8.043}

## NNc1cc(S)cc(C(F)(F)F)c1

{"ion_formed": "N[NH2+]c1cc(S)cc(C(F)(F)F)c1", "atom": "N", "proton_affinity_ev": 8.886}
{"ion_formed": "[NH3+]Nc1cc(S)cc(C(F)(F)F)c1", "atom": "N", "proton_affinity_ev": 8.790}
{"ion_formed": "NNc1cc([SH2+])cc(C(F)(F)F)c1", "atom": "S", "proton_affinity_ev": 8.225}

## CC(C)(C)COCBr

{"ion_formed": "CC(C)(C)C[OH+]CBr", "atom": "O", "proton_affinity_ev": 8.072}